**Bond dissociation enthalpy by substituent (calculated, isolated molecules, 298.15 K, ±0.02 eV)**

| substituent | molecule | product | bond dissociation enthalpy (eV) |
| --- | --- | --- | --- |
| difluoromethyl | CC(=O)C1=CC1C(F)F | CC(=O)C1=C[C]1C(F)F + [H] | 4.236 |
| H | CC(=O)C1=CC1 | CC(=O)C1=C[CH]1 + [H] | 3.980 |
| methyl | CC(=O)C1=CC1C | C[C]1C=C1C(C)=O + [H] | 3.755 |
| dimethylphosphino | CC(=O)C1=CC1P(C)C | CC(=O)C1=C[C]1P(C)C + [H] | 3.662 |
| methoxycarbonyl | COC(=O)C1C=C1C(C)=O | COC(=O)[C]1C=C1C(C)=O + [H] | 4.158 |
| 2-oxopropyl | CC(=O)CC1C=C1C(C)=O | CC(=O)C[C]1C=C1C(C)=O + [H] | 3.794 |

| substituent | molecule | product | bond dissociation enthalpy (eV) |
| --- | --- | --- | --- |
| amino | CC(=O)CC(=O)CN | CC(=O)[CH]C(=O)CN + [H] | 4.020 |
| tert-butyl | CC(=O)CC(=O)CC(C)(C)C | CC(=O)[CH]C(=O)CC(C)(C)C + [H] | 3.984 |
| acetoxy | CC(=O)CC(=O)COC(C)=O | CC(=O)[CH]C(=O)COC(C)=O + [H] | 3.999 |
| formyl | CC(=O)CC(=O)CC=O | CC(=O)[CH]C(=O)CC=O + [H] | 3.960 |
| dimethylamino | CC(=O)CC(=O)CN(C)C | CC(=O)[CH]C(=O)CN(C)C + [H] | 4.045 |
| carboxy | CC(=O)CC(=O)CC(=O)O | CC(=O)[CH]C(=O)CC(=O)O + [H] | 3.969 |
| hydroxymethyl | CC(=O)CC(=O)CCO | CC(=O)[CH]C(=O)CCO + [H] | 3.983 |
| carbamoyl | CC(=O)CC(=O)CC(N)=O | CC(=O)[CH]C(=O)CC(N)=O + [H] | 3.992 |
| trifluoromethyl | CC(=O)CC(=O)CC(F)(F)F | CC(=O)[CH]C(=O)CC(F)(F)F + [H] | 4.017 |
| fluoro | CC(=O)CC(=O)CF | CC(=O)[CH]C(=O)CF + [H] | 4.002 |
| dimethylphosphino | CC(=O)CC(=O)CP(C)C | CC(=O)[CH]C(=O)CP(C)C + [H] | 3.966 |
| methoxycarbonyl | COC(=O)CC(=O)CC(C)=O | COC(=O)CC(=O)[CH]C(C)=O + [H] | 3.969 |

| substituent | molecule | product | bond dissociation enthalpy (eV) |
| --- | --- | --- | --- |
| fluoro | CCCNS(=O)(=O)c1cccc(F)c1 | [CH2]CC + [NH]S(=O)(=O)c1cccc(F)c1 | 3.914 |
| carbamoyl | CCCNS(=O)(=O)c1cccc(C(N)=O)c1 | [CH2]CC + [NH]S(=O)(=O)c1cccc(C(N)=O)c1 | 3.921 |
| ethynyl | C#Cc1cccc(S(=O)(=O)NCCC)c1 | C#Cc1cccc(S([NH])(=O)=O)c1 + [CH2]CC | 3.913 |
| methoxycarbonyl | CCCNS(=O)(=O)c1cccc(C(=O)OC)c1 | [CH2]CC + COC(=O)c1cccc(S([NH])(=O)=O)c1 | 3.911 |
| hydroxymethyl | CCCNS(=O)(=O)c1cccc(CO)c1 | [CH2]CC + [NH]S(=O)(=O)c1cccc(CO)c1 | 3.895 |
| ethyl | CCCNS(=O)(=O)c1cccc(CC)c1 | [CH2]CC + CCc1cccc(S([NH])(=O)=O)c1 | 3.898 |
| dimethylamino | CCCNS(=O)(=O)c1cccc(N(C)C)c1 | [CH2]CC + CN(C)c1cccc(S([NH])(=O)=O)c1 | 3.894 |
| amino | CCCNS(=O)(=O)c1cccc(N)c1 | [CH2]CC + [NH]S(=O)(=O)c1cccc(N)c1 | 3.902 |
| methylsulfonyl | CCCNS(=O)(=O)c1cccc(S(C)(=O)=O)c1 | [CH2]CC + CS(=O)(=O)c1cccc(S([NH])(=O)=O)c1 | 3.954 |
| trifluoromethyl | CCCNS(=O)(=O)c1cccc(C(F)(F)F)c1 | [CH2]CC + [NH]S(=O)(=O)c1cccc(C(F)(F)F)c1 | 3.923 |
| bromo | CCCNS(=O)(=O)c1cccc(Br)c1 | [CH2]CC + [NH]S(=O)(=O)c1cccc(Br)c1 | 3.920 |
| mercapto | CCCNS(=O)(=O)c1cccc(S)c1 | [CH2]CC + [NH]S(=O)(=O)c1cccc(S)c1 | 4.013 |